Effects of one substituent (computed, gas phase, 298.15 K, ±0.5 kcal/mol)

Bond dissociation enthalpy:

substituent: molecule | product | bond dissociation enthalpy (kcal/mol)
formyl: O=CCNS(=O)(=O)CC=O | O=C[CH]NS(=O)(=O)CC=O + [H] | 83.0
amino: NCNS(=O)(=O)CC=O | N[CH]NS(=O)(=O)CC=O + [H] | 91.3
methylthio: CSCNS(=O)(=O)CC=O | CS[CH]NS(=O)(=O)CC=O + [H] | 91.9
mercapto: O=CCS(=O)(=O)NCS | O=CCS(=O)(=O)N[CH]S + [H] | 92.0
nitro: O=CCS(=O)(=O)NC[N+](=O)[O-] | O=CCS(=O)(=O)N[CH][N+](=O)[O-] + [H] | 93.0
aminomethyl: NCCNS(=O)(=O)CC=O | NC[CH]NS(=O)(=O)CC=O + [H] | 93.6
acetamido: CC(=O)NCNS(=O)(=O)CC=O | CC(=O)N[CH]NS(=O)(=O)CC=O + [H] | 94.1
cyclopropyl: O=CCS(=O)(=O)NCC1CC1 | O=CCS(=O)(=O)N[CH]C1CC1 + [H] | 94.2
methoxy: COCNS(=O)(=O)CC=O | CO[CH]NS(=O)(=O)CC=O + [H] | 95.3
methylsulfonyl: CS(=O)(=O)CNS(=O)(=O)CC=O | CS(=O)(=O)[CH]NS(=O)(=O)CC=O + [H] | 95.7
chloro: O=CCS(=O)(=O)NCCl | O=CCS(=O)(=O)N[CH]Cl + [H] | 97.6
fluoro: O=CCS(=O)(=O)NCF | O=CCS(=O)(=O)N[CH]F + [H] | 102.2

Deprotonation enthalpy:

substituent: molecule | product | deprotonation enthalpy (kcal/mol)
trifluoromethoxy: O=C(CO)C(O)OC(F)(F)F | O=C([CH-]O)C(O)OC(F)(F)F | 337.2
trifluoromethyl: O=C(CO)C(O)C(F)(F)F | O=C([CH-]O)C(O)C(F)(F)F | 340.0
phenoxy: O=C(CO)C(O)Oc1ccccc1 | O=C([CH-]O)C(O)Oc1ccccc1 | 342.4
4-(trifluoromethyl)phenyl: O=C(CO)C(O)c1ccc(C(F)(F)F)cc1 | O=C([CH-]O)C(O)c1ccc(C(F)(F)F)cc1 | 342.9
acetyl: CC(=O)C(O)C(=O)CO | CC(=O)C(O)C(=O)[CH-]O | 344.4
chloromethyl: O=C(CO)C(O)CCl | O=C([CH-]O)C(O)CCl | 344.7
4-fluorophenyl: O=C(CO)C(O)c1ccc(F)cc1 | O=C([CH-]O)C(O)c1ccc(F)cc1 | 346.3
2-thienyl: O=C(CO)C(O)c1cccs1 | O=C([CH-]O)C(O)c1cccs1 | 346.6
methoxy: COC(O)C(=O)CO | COC(O)C(=O)[CH-]O | 347.2
fluoromethyl: O=C(CO)C(O)CF | O=C([CH-]O)C(O)CF | 347.6
benzyl: O=C(CO)C(O)Cc1ccccc1 | O=C([CH-]O)C(O)Cc1ccccc1 | 348.8
ethyl: CCC(O)C(=O)CO | CCC(O)C(=O)[CH-]O | 352.1